**Bond dissociation enthalpies of C=CCCC(O)Br, calculated (isolated molecules, 298.15 K, from a machine-learned potential, ±0.019 eV)**

bond: radicals formed | bond dissociation enthalpy (eV)
- C-Br: C=CCC[CH]O + [Br] | 3.025
- C-C: [CH2]C=C + [CH2]C(O)Br | 3.204
- C-H: C=C[CH]CC(O)Br + [H] | 3.733
- C-C: [CH2]CC=C + O[CH]Br | 3.882
- C-H: C=CCC[C](O)Br + [H] | 4.138
- C-H: C=CC[CH]C(O)Br + [H] | 4.205
- C-O: C=CCC[CH]Br + [OH] | 4.211
- C-C: [CH]=C + [CH2]CC(O)Br | 4.370
- O-H: C=CCCC([O])Br + [H] | 4.548
- C-H: C=[C]CCC(O)Br + [H] | 4.662
- C-H: [CH]=CCCC(O)Br + [H] | 4.834